Tautomers, computed (gas phase, 298.15 K, machine-learned potential, ±0.6 kcal/mol)

tautomer A	tautomer B	ΔH (A to B) (kcal/mol)	ΔG (A to B) (kcal/mol)	B at equilibrium (%)
CSC1CC(C(F)(F)F)CCC1=O	CSC1CC(C(F)(F)F)CC=C1O	7.9	8.3	<1
CSC1CC(C(F)(F)F)CCC1=O	CSC1=C(O)CCC(C(F)(F)F)C1	4.1	4.3	<1
CSC1CC(CO)CCC1=O	CSC1=C(O)CCC(CO)C1	4.7	4.8	<1
CSC1CC(CO)CCC1=O	CSC1CC(CO)CC=C1O	8.1	8.5	<1
CSC1CC(Cl)CCC1=O	CSC1CC(Cl)CC=C1O	7.9	8.3	<1
CSC1CC(Cl)CCC1=O	CSC1=C(O)CCC(Cl)C1	4.2	4.3	<1
CSC1CC(N(C)C)CCC1=O	CSC1=C(O)CCC(N(C)C)C1	4.5	4.7	<1
CSC1CC(N(C)C)CCC1=O	CSC1CC(N(C)C)CC=C1O	8.0	8.5	<1
CSC1CC(N)CCC1=O	CSC1CC(N)CC=C1O	8.3	8.7	<1
CSC1CC(N)CCC1=O	CSC1=C(O)CCC(N)C1	4.9	4.9	<1
CSC1CC(NC(C)=O)CCC1=O	CSC1CC(NC(C)=O)CC=C1O	6.1	6.6	<1
CSC1CC(NC(C)=O)CCC1=O	CSC1=C(O)CCC(N=C(C)O)C1	15.6	16.0	<1
CSC1CC(NC(C)=O)CCC1=O	CSC1=C(O)CCC(NC(C)=O)C1	2.7	3.0	<1
CSC1CC(NC(C)=O)CCC1=O	CSC1CC(N=C(C)O)CC=C1O	19.9	20.6	<1
CSC1CC(O)CCC1=O	CSC1=C(O)CCC(O)C1	4.4	4.1	<1
CSC1CC(O)CCC1=O	CSC1CC(O)CC=C1O	8.0	8.1	<1
CSC1CC(OC(C)=O)CCC1=O	C=C(O)OC1CC=C(O)C(SC)C1	35.3	36.3	<1
CSC1CC(OC(C)=O)CCC1=O	CSC1=C(O)CCC(OC(C)=O)C1	4.0	4.4	<1
CSC1CC(OC(C)=O)CCC1=O	C=C(O)OC1CCC(O)=C(SC)C1	30.5	31.5	<1
CSC1CC(OC(C)=O)CCC1=O	CSC1CC(OC(C)=O)CC=C1O	8.0	8.6	<1